# Electron affinities of radicals (computed, gas phase, 298.15 K, from a machine-learned potential, ±2 kJ/mol)

| radical | anion | electron affinity (kJ/mol) |
| --- | --- | --- |
| Cc1ccc(CC(F)C[NH])cc1 | Cc1ccc(CC(F)C[NH-])cc1 | 119.7 |